Computed bond dissociation enthalpies of Cc1ncccn1 (gas phase, 298.15 K, machine-learned potential, ±1.8 kJ/mol):

| bond | radicals formed | bond dissociation enthalpy (kJ/mol) |
| --- | --- | --- |
| C-H | Cc1nc[c]cn1 + [H] (hydrogen atom) | 479.4 |
| C-H | Cc1n[c]ccn1 + [H] (hydrogen atom) | 443.9 |
| C-C | [CH3] (methyl radical) + [c]1ncccn1 | 429.3 |
| C-H | [CH2]c1ncccn1 + [H] (hydrogen atom) | 386.9 |